## Molecules heated until they break, 1.5 ps at each temperature, calculated

| SMILES | first breaks at (K) | bonds broken | pieces |
| --- | --- | --- | --- |
| O=C(O)NNOC(=O)S[PH]1=N[PH2]=NP(SC(=O)ONNC(=O)O)(SC(=O)ONNC(=O)O)=N1 | 1800 | C–N, 3 C–S, N–H, 3 N–O and O–H | P3H5N3S3, CH3N2O2, CH2N2O2, H2N2 and 4 CO2 |
| O=C(OBF)[SiH]([SiH3])C(=O)OBF | 3200 | B–O, C=O and C–Si | CH6B2F2O3Si2 and CO |
| CC(C)(C)c1ccc(/N=N/C(=O)C2CCCC(C(=O)/N=N/c3ccc(C(C)(C)C)cc3)C2)cc1 | 3200 | 2 C–C and 4 C–N | 2 C10H13, C7H10O, 2 N2 (nitrogen) and CO (carbon monoxide) |
| COOC1CC12CC2OOC | 2500 | 2 C–C and 2 O–O | C5H6O2 and 2 CH3O |
| FC12CC(C=Cc3cccc(-c4ccccc4)c3)(C1)C2 | none up to 4000 | none | C19H17F |
| O=C(Bc1ccc2ccc3cc(N=NCS)c(N=NCOCl)c4ccc1c2c34)N[N+](=O)[O-] | 1800 | B–C and N–N | C19H14BClN5O2S and NO2 |
| O=S(=O)([SiH2]NO)[SiH2]NO | 3200 | 2 N–O, Si–H and 2 S–Si | SiH3NO, SiH3N, SO2, HO and H |
| C(=C\c1ccccc1)/OOC1COC(OO/C=C/c2ccccc2)COC(OO/C=C/c2ccccc2)CO1 | 1000 | O–O | C22H23O8 and C8H7O |
| O=COC(=O)C#CC=C[Si]1(C=CC#CC(=O)OC=O)O[Si](C=CC#CC(=O)OC=O)(C=CC#CC(=O)OC=O)O[Si](C=CC#CC(=O)OC=O)(C=CC#CC(=O)OC=O)O1 | 4000 | 4 C–C, 4 C–H, 6 C–O and 2 C–Si | C21H10O8Si3, C3O, 2 C2H2, CHO2, 3 CO2 and 6 other small pieces |
| O=C(C#Cc1ccc2c(c1)C1c3ccccc3C2c2ccc(C#CC(=O)OCl)cc21)OCl | 2500 | Cl–O and C–C | C25H12ClO2, CO2 and Cl |
| N#C[Si]1(C#N)O[Si](C#N)(C#N)O[Si](C#N)(C#N)O1 | none up to 4000 | none | C6N6O3Si3 |
| O=C(OC(F)(F)Cl)[SiH2][SiH2]NNP | 2500 | C–Cl, C–O, C–Si and Si–H | PSi2H7N2, CF2O, CO and HCl |

* * *

SMILES	first breaks at (K)	bonds broken	pieces
CC(C)(/C=C/NC(=O)C12CC3CC([SiH2]P)(C1)CC(C(=O)NSSSc1ccccc1)(C3)C2)C(=O)O	3200	4 C–C and N–S	C17H27NO3PSi, C6H5S3 and CHNO
FC(F)(PCl)C1COC(C(F)(F)PCl)COC(C(F)(F)PCl)CO1	3200	2 C–C and C–O	C7H10ClF2O3P and 2 CHClF2P
C=CCOC(=O)S(=O)(=O)C(=O)OCC=C	2500	2 C–O and 2 C–S	2 C3H5, 2 CO2 and SO2
N#Cc1cc(C#N)c(C#N)c(C#N)c1C#N	none up to 4000	none	C11HN5
BNC(=O)C12CC3CC(F)(CC(SC4CC4)(C3)C1)C2	4000	2 C–C, C–F, 3 C–H and C–S	C11H14BFNO, C3H6S and H
C=CSPC=Cc1c(C(C)(C)C)c(SC#C/C=C/c2ccccc2)c2c(C(C)(C)C)c(C(=O)O)c(-c3ccc(C(=O)NOC)cc3)c(C(=O)/N=N/C(=O)OC(=O)O)c2c1SSCl	2500	2 C–N, C–O and S–S	C42H40NO5PS3, CHO2, CO2 (carbon dioxide), N2 (nitrogen) and SCl
N#Cc1ccc2c(c1)C1(C#N)c3ccccc3C2(C#N)c2ccc(C#N)cc21	none up to 4000	none	C24H10N4
CC(C)C1C(C(C)C)C(C(C)C)C1C(C)C	3200	2 C–C and C–H	C13H24, C3H7 and H

* * *

SMILES                                                                                                    first breaks at (K)  bonds broken                pieces
Pc1ccc(P)c(P)c1P                                                                                          2500                 C–P                         C6H8P3 and H2P
O=C(Cl)C#CN=NC12C3C4(N=NC#CC(=O)Cl)C1(N=NC#CC(=O)Cl)C1C2(N=NC#CC(=O)Cl)C3(N=NC#CC(=O)Cl)C14N=NC#CC(=O)Cl  2500                 3 C–C, C–Cl, 2 C–N and N=N  C20H2Cl4N9O4, C3ClNO, C3ClO and N2 (nitrogen)
CC(C)(C)OOPc1cccc2c(C#N)c(C(F)(F)F)cc(C(C)(C)C(O)(F)F)c12                                                 2500                 O–O and P–H                 C16H11F5NO2P and C4H10O
ClSc1ccc2c(c1)C1c3ccc(SCl)cc3C2(SCl)c2cc(SCl)ccc21                                                        4000                 2 C–C and C–S               C14H7Cl3S3, C6H3 and SCl